## Reaction energies (calculated, gas phase, 298.15 K, ±0.8 kcal/mol)

| reaction | type | reaction enthalpy (kcal/mol) | Gibbs energy of reaction (kcal/mol) |
| --- | --- | --- | --- |
| C#CCNC(=O)C(CC(C)C)C(O)O ⇌ C#CCNC(=O)C(C=O)CC(C)C + O | reverse of the hydration of the carbonyl group | 10.7 | -0.7 |
| C#CCNC(=O)C(CO)CC(C)C ⇌ C#CCNC(=O)C(C=O)CC(C)C + [H][H] | reverse of the hydrogenation of the C=O bond | 19.7 | 11.3 |
| N#CC1(Br)C(Br)C1c1cccs1 ⇌ N#CC1=CC1c1cccs1 + BrBr | reverse of the addition of bromine to the C=C bond | 42.5 | 30.6 |
| N#CC1C(Br)C1c1cccs1 ⇌ N#CC1=CC1c1cccs1 + Br | reverse of the addition of hydrogen bromide to the C=C bond | 37.6 | 26.3 |
| O=C(CS)OCC=NO + O ⇌ O=CCOC(=O)CS + NO | reverse of the oxime formation | 13.2 | 12.0 |
| COC(O)COC(=O)CS ⇌ O=CCOC(=O)CS + CO | reverse of the addition of methanol to the carbonyl group | 14.3 | 1.2 |
| CC(=O)O + O=C(CO)OCC(F)(F)F ⇌ CC(=O)OCC(=O)OCC(F)(F)F + O | reverse of the hydrolysis of the C(=O)-O bond | -1.8 | 0.4 |
| O=C(CCl)OCC(=O)OCC(F)(F)F + Cl ⇌ CC(=O)OCC(=O)OCC(F)(F)F + ClCl | reverse of the chlorination of a saturated carbon | 22.5 | 21.4 |
| Nc1cc([N+](=O)[O-])c2cc(C(F)(F)F)oc2c1 + O ⇌ Nc1ccc2cc(C(F)(F)F)oc2c1 + O[N+](=O)[O-] | reverse of the nitration of the aromatic ring with nitric acid | 29.5 | 27.9 |
| Nc1ccc2cc(C(F)(F)F)oc2c1Cl + Cl ⇌ Nc1ccc2cc(C(F)(F)F)oc2c1 + ClCl | reverse of the chlorination of the aromatic ring | 28.1 | 27.4 |
| NC(=O)c1cc(C2CC=CCC2)no1 ⇌ C=Cc1cc(C(N)=O)on1 + C=CC=C | reverse of the Diels-Alder reaction with 1,3-butadiene | 38.5 | 23.9 |
| CC(=O)Nc1cccc(N)c1 + NCCC(=O)O ⇌ CC(=O)Nc1cccc(NC(=O)CCN)c1 + O | reverse of the hydrolysis of the C(=O)-N bond | -4.0 | -1.5 |
| CC(=O)Nc1cccc(NC(=O)CCN)c1Cl + Cl ⇌ CC(=O)Nc1cccc(NC(=O)CCN)c1 + ClCl | reverse of the chlorination of the aromatic ring | 27.2 | 26.8 |
| CC(C)(C)c1ncc(Cl)cc1CCO + Cl ⇌ CC(C)(C)c1ncccc1CCO + ClCl | reverse of the chlorination of the aromatic ring | 28.8 | 28.4 |
| C=Cc1cccnc1C(C)(C)C + O ⇌ CC(C)(C)c1ncccc1CCO | reverse of the loss of water | -6.5 | 4.9 |
| NCN1CCN(SCCl)CC1 + Cl ⇌ CSN1CCN(CN)CC1 + ClCl | reverse of the chlorination of a saturated carbon | 25.1 | 24.5 |
| CSN1CCN(CN)C(Cl)C1 + Cl ⇌ CSN1CCN(CN)CC1 + ClCl | reverse of the chlorination of a saturated carbon | 34.2 | 33.9 |
| Clc1cccc(C2CCCCN2)c1 + Cl ⇌ c1ccc(C2CCCCN2)cc1 + ClCl | reverse of the chlorination of the aromatic ring | 29.8 | 29.1 |
| O=[N+]([O-])c1ccc(C2CCCCN2)cc1 + O ⇌ c1ccc(C2CCCCN2)cc1 + O[N+](=O)[O-] | reverse of the nitration of the aromatic ring with nitric acid | 31.3 | 29.9 |
| C=CC(OC#N)c1ccc(OCCl)cc1 + Cl ⇌ C=CC(OC#N)c1ccc(OC)cc1 + ClCl | reverse of the chlorination of a saturated carbon | 29.3 | 28.5 |
| COc1ccc(C(CCCl)OC#N)cc1 ⇌ C=CC(OC#N)c1ccc(OC)cc1 + Cl | reverse of the addition of hydrogen chloride to the C=C bond | 16.5 | 5.6 |
| O=P(O)(O)Oc1ccc(Cl)c(CCO)c1 + Cl ⇌ O=P(O)(O)Oc1cccc(CCO)c1 + ClCl | reverse of the chlorination of the aromatic ring | 28.9 | 28.1 |
| O=P(O)(O)O + OCCc1cccc(O)c1 ⇌ O=P(O)(O)Oc1cccc(CCO)c1 + O | reverse of the hydrolysis of the phosphate | 1.0 | 2.3 |